# Calculated deprotonation enthalpies of C=Cc1ccc(CO)nc1C (gas phase, 298.15 K, ±0.02 eV)

ion formed: atom | deprotonation enthalpy (eV)
- C=Cc1ccc(C[O-])nc1C: O | 16.028